Molecules heated until they break, 1.5 ps at each temperature, calculated:

| SMILES | first breaks at (K) | bonds broken | pieces |
| --- | --- | --- | --- |
| Bc1c(BOC)cc2ccc3cccc4ccc1c2c34 | 4000 | B–C and B–H | C16H9B and CH5BO |
| O=C(O)C=C[Si]1(C=CC(=O)O)O[Si](C=CC(=O)O)(C=CC(=O)O)O[Si](C=CC(=O)O)(C=CC(=O)O)O1 | 4000 | C–C, C–H, 2 C–O, C–Si and O–H | C17H15O12Si3, 2 HO, CO and H |
| C1C2CC3CC1CC([Si](C14CC5CC(CC(C5)C1)C4)(C14CC5CC(CC(C5)C1)C4)C14CC5CC(CC(C5)C1)C4)(C2)C3 | 3200 | C–C and 2 C–Si | C20H30Si and 2 C10H15 |
| CC(C)(C)C#CC(C)(C)C1CC(C(C)(C)C#CC(C)(C)C)CC(C(C)(C)C#CC(C)(C)C)C1 | 3200 | 2 C–C and C–H | C24H39, C9H14 and H |

| SMILES | first breaks at (K) | bonds broken | pieces |
| --- | --- | --- | --- |
| C=CNC1C(Br)C(NPN)C1P[SiH2]OC(C)(C)C | 4000 | Br–C, C–C, 2 C–H, C–N, P–H and P–Si | C4H11OSi, C6H7NP, PH5N2 and HBr (hydrogen bromide) |
| ONc1ccc(-c2ccc3c(c2)C2(c4ccc(NO)cc4)c4ccc(-c5ccc(NO)cc5)cc4C3(c3ccc(NO)cc3)c3cc(-c4ccc(NO)cc4)ccc32)cc1 | 3200 | 2 N–O | C50H37N5O3 and 2 HO |
| CC(C)(C)C12CC3CC(O)(CC(SSc4ccc(C5CCCCC5)cc4)(C3)C1)C2 | 4000 | 10 C–C, 3 C–H, C–S and O–H | C8H6S2, C5H8, C3H6, C2H5, C3H3 and 4 other small pieces |
| O=[N+]([O-])N[SiH]1O[SiH2]O[SiH](N[N+](=O)[O-])O1 | 3200 | N=O and N–Si | Si3H5N2O6 and HN2O |
| O=CNNC(=O)NN[SiH](Cl)[Si](NNP[SiH3])(OOBO)C12CC3CC(CC(C3)C1)C2 | 3200 | C–C, C–H, N–H, N–N, N–Si, O–O, P–H, P–Si and Si–Si | C10H19BNO3Si, C2H5N4O2, H4Si, SiHCl and PN |
| ONOOC(OONO)(OONO)OONO | 1000 | C–O, N–H, N–O, 2 O–H and 3 O–O | CH2O3, H2NO2, 2 HNO2, H2NO and O2 (oxygen) |
| C1CC1NC12CC(C3CC(C45CC(NC6CC6)(C4)C5)C3C34CC(NC5CC5)(C3)C4)(C1)C2 | 3200 | 8 C–C, C–H and C–N | C25H35N2 and C3H6N |
| FBN=N[SiH](N=NBF)N=NBF | 1800 | B–N and N–Si | B3SiH4N4F3 and N2 (nitrogen) |
| [SiH3][SiH2]C#C[SiH2]c1csc([SiH2]C#C[SiH2][SiH3])c1 | 4000 | Si–H and Si–Si | C8H14SSi5 and H2Si |
| BN=Nc1ccc2c(c1)C1(N=NB)c3ccccc3C2c2ccccc21 | 3200 | B–N and C–N | C20H14BN2, BH2 and N2 |
| O=C(NNCl)NC(=O)NNCl | 2500 | 2 Cl–N, 3 C–N and N–H | CHNO, H2N2, HN2, CO, HCl (hydrogen chloride) and Cl |
| CC(C)(C)N(C(C)(C)C)C(C)(C)C | 3200 | C–C and C–N | C7H15N, C4H9 and CH3 |
| O=C(O)O[PH]1=N[PH](OC(=O)O)=NP(OC(=O)O)(OC(=O)O)=N1 | 3200 | 3 C–O and O–H | C2H5N3O8P3, CO2, CO and HO |
| N#CBSC(P)C(=O)NNO | 3200 | C–C, C–N, C–S, 2 N–H, N–O and P–H | CH2BNS, CH3P, CO (carbon monoxide), N2, HO and H |
| O=C(OP)[PH]1=N[PH](C(F)(F)Br)=N[PH](C2CC2)=N1 | 3200 | Br–C | C5H10F2N3O2P4 and Br |
| O=C(P)SSC=CC12C3C4(C=CSSC(=O)P)C1C1(C=CSSC(=O)P)C2C3(C=CSSC(=O)P)C41C=CSSC(=O)P | 2500 | 3 C–C, 4 C–P, 3 C–S and S–S | C19H15OPS9, H4P2, COS, 2 H2P and 3 CO |
| CNNC1CCC1NNC | 4000 | 2 C–C, 2 C–H and 4 C–N | C2H4, 2 CH3, 2 H2N2 and C2H2 |
| O=C(NC(=O)c1cc(C(=O)NC(=O)OC(F)(F)F)c2c(C(=O)NC(=O)OC(F)(F)F)c(C(=O)NC(=O)OC(F)(F)F)c(C(=O)NC(=O)OC(F)(F)F)c(C(=O)NC(=O)OC(F)(F)F)c2c1C(=O)NC(=O)OC(F)(F)F)OC(F)(F)F | 3200 | C–C, 3 C–O and 3 N–H | C26H5F12N6O16, 3 CHF3O and C2NO2 |
| POPC(POP)POP | 4000 | C–P, 3 O–P and 2 P–H | CH2OP2, PH3O, 2 H2P, PO and H |
| O=C(O)c1cc2ccc3c(C(=O)O)cc(C(=O)O)c4ccc(c1C(=O)O)c2c34 | none up to 4000 | none | C20H10O8 |